Relaxed molecules, computed positions (Å). Atoms in the order of the SMILES, hydrogens last

{"atoms": ["C", "O", "C", "C", "O", "C", "C", "C", "C", "C", "C", "F", "F", "F", "C", "C", "H", "H", "H", "H", "H", "H", "H", "H", "H", "H", "H", "H", "H"],
 "positions": [[1.39, -2.21, -0.79], [0.73, -1.35, -1.71], [-0.42, -0.72, -1.19], [-0.99, 0.08, -2.35], [-1.33, -1.67, -0.68], [-1.84, -2.58, -1.64], [-0.06, 0.2, -0.03], [1.06, 1.01, -0.14], [1.4, 1.89, 0.88], [0.6, 1.98, 2.01], [0.98, 2.9, 3.13], [1.62, 3.98, 2.68], [1.79, 2.3, 4.01], [-0.09, 3.33, 3.81], [-0.53, 1.17, 2.13], [-0.86, 0.29, 1.11], [0.76, -3.05, -0.51], [1.69, -1.68, 0.11], [2.28, -2.58, -1.3], [-1.15, -0.56, -3.21], [-0.28, 0.86, -2.63], [-1.92, 0.55, -2.04], [-1.04, -2.98, -2.26], [-2.3, -3.39, -1.07], [-2.59, -2.12, -2.27], [1.69, 0.94, -1.02], [2.27, 2.52, 0.79], [-1.15, 1.24, 3.01], [-1.73, -0.34, 1.2]]}

Bonds of each atom but hydrogen, with their lengths:
C1: O2 1.42, H17 1.09, H18 1.09, H19 1.09
O2: C1 1.42, C3 1.41
C3: O2 1.41, C4 1.52, O5 1.41, C7 1.52
C4: C3 1.52, H20 1.08, H21 1.09, H22 1.09
O5: C3 1.41, C6 1.42
C6: O5 1.42, H23 1.09, H24 1.09, H25 1.08
C7: C3 1.52, C8 1.39, C16 1.40
C8: C7 1.39, C9 1.39, H26 1.08
C9: C8 1.39, C10 1.39, H27 1.08
C10: C9 1.39, C11 1.50, C15 1.40
C11: C10 1.50, F12 1.33, F13 1.34, F14 1.34
F12: C11 1.33
F13: C11 1.34
F14: C11 1.34
C15: C10 1.40, C16 1.39, H28 1.08
C16: C7 1.40, C15 1.39, H29 1.08

Aromatic bonds: C7:C8, C7:C16, C8:C9, C9:C10, C10:C15, C15:C16

SMILES: COC(C)(OC)c1ccc(C(F)(F)F)cc1


{"atoms": ["C", "C", "C", "C", "C", "O", "C", "C", "C", "C", "C", "C", "O", "C", "C", "C", "H", "H", "H", "H", "H", "H", "H", "H", "H", "H", "H", "H", "H", "H", "H", "H"],
 "positions": [[2.05, -1.33, 4.31], [1.8, -1.51, 3.01], [0.93, -0.62, 2.27], [0.61, -0.69, 0.96], [1.17, -1.78, 0.09], [1.19, -2.94, 0.45], [1.76, -1.35, -1.24], [2.35, -2.5, -2.02], [-0.26, 0.32, 0.33], [-0.14, 1.68, 0.64], [-0.98, 2.62, 0.07], [-1.98, 2.23, -0.82], [-2.75, 3.22, -1.32], [-3.78, 2.85, -2.22], [-2.12, 0.88, -1.14], [-1.26, -0.05, -0.57], [1.6, -0.51, 4.86], [2.71, -1.99, 4.86], [2.25, -2.34, 2.48], [0.5, 0.2, 2.84], [0.99, -0.83, -1.81], [2.51, -0.59, -1.01], [3.14, -2.99, -1.46], [2.77, -2.15, -2.96], [1.59, -3.25, -2.24], [0.65, 2.01, 1.31], [-0.88, 3.68, 0.3], [-4.5, 2.18, -1.74], [-4.28, 3.77, -2.5], [-3.37, 2.36, -3.11], [-2.88, 0.54, -1.82], [-1.39, -1.1, -0.81]]}

Bonds of each atom but hydrogen, with their lengths:
C1: C2 1.34, H17 1.09, H18 1.08
C2: C1 1.34, C3 1.45, H19 1.08
C3: C2 1.45, C4 1.35, H20 1.09
C4: C3 1.35, C5 1.50, C9 1.47
C5: C4 1.50, O6 1.21, C7 1.52
O6: C5 1.21
C7: C5 1.52, C8 1.51, H21 1.09, H22 1.09
C8: C7 1.51, H23 1.09, H24 1.09, H25 1.09
C9: C4 1.47, C10 1.40, C16 1.40
C10: C9 1.40, C11 1.38, H26 1.09
C11: C10 1.38, C12 1.39, H27 1.09
C12: C11 1.39, O13 1.35, C15 1.39
O13: C12 1.35, C14 1.42
C14: O13 1.42, H28 1.09, H29 1.08, H30 1.10
C15: C12 1.39, C16 1.39, H31 1.07
C16: C9 1.40, C15 1.39, H32 1.08

Double bonds: C1=C2, C3=C4, C5=O6
Aromatic bonds: C9:C10, C9:C16, C10:C11, C11:C12, C12:C15, C15:C16

SMILES: C=C/C=C(\C(=O)CC)c1ccc(OC)cc1


{"atoms": ["C", "S", "O", "C", "C", "O", "C", "C", "C", "N", "H", "H", "H", "H", "H", "H", "H", "H", "H"],
 "positions": [[-1.43, 3.21, 0.26], [-1.47, 2.03, 1.61], [-2.82, 1.41, 1.59], [-0.35, 0.85, 0.9], [-0.83, -0.36, 0.61], [-0.16, -1.42, 0.12], [1.22, -1.21, -0.11], [1.77, -2.5, -0.69], [1.23, -2.78, -2.02], [0.81, -2.98, -3.08], [-0.41, 3.56, 0.12], [-1.8, 2.71, -0.64], [-2.08, 4.03, 0.54], [0.68, 1.16, 0.81], [-1.88, -0.57, 0.76], [1.73, -0.98, 0.82], [1.37, -0.38, -0.81], [2.86, -2.43, -0.77], [1.53, -3.33, -0.03]]}

Bonds of each atom but hydrogen, with their lengths:
C1: S2 1.79, H11 1.09, H12 1.09, H13 1.08
S2: C1 1.79, O3 1.49, C4 1.78
O3: S2 1.49
C4: S2 1.78, C5 1.33, H14 1.08
C5: C4 1.33, O6 1.35, H15 1.08
O6: C5 1.35, C7 1.41
C7: O6 1.41, C8 1.52, H16 1.09, H17 1.10
C8: C7 1.52, C9 1.46, H18 1.10, H19 1.09
C9: C8 1.46, N10 1.16
N10: C9 1.16

Double bonds: S2=O3, C4=C5
Triple bond: C9#N10

SMILES: C[S@@](=O)/C=C/OCCC#N


{"atoms": ["F", "C", "F", "F", "O", "C", "C", "C", "O", "C", "F", "F", "F", "H", "H"],
 "positions": [[0.28, -3.68, 0.8], [1.23, -3.35, -0.05], [2.18, -2.71, 0.6], [1.72, -4.43, -0.61], [0.73, -2.57, -1.08], [0.19, -1.43, -0.7], [-0.31, -0.38, -0.41], [-0.94, 0.88, -0.05], [0.08, 1.89, 0.04], [-0.39, 3.12, 0.28], [0.64, 3.94, 0.38], [-1.18, 3.56, -0.71], [-1.11, 3.19, 1.4], [-1.67, 1.17, -0.81], [-1.45, 0.79, 0.91]]}

Bonds of each atom but hydrogen, with their lengths:
F1: C2 1.32
C2: F1 1.32, F3 1.32, F4 1.31, O5 1.39
F3: C2 1.32
F4: C2 1.31
O5: C2 1.39, C6 1.32
C6: O5 1.32, C7 1.20
C7: C6 1.20, C8 1.45
C8: C7 1.45, O9 1.44, H14 1.09, H15 1.09
O9: C8 1.44, C10 1.34
C10: O9 1.34, F11 1.32, F12 1.34, F13 1.33
F11: C10 1.32
F12: C10 1.34
F13: C10 1.33

Triple bond: C6#C7

SMILES: FC(F)(F)OC#CCOC(F)(F)F


{"atoms": ["C", "O", "C", "C", "C", "O", "N", "C", "O", "C", "C", "C", "C", "C", "S", "H", "H", "H", "H", "H", "H", "H", "H", "H", "H", "H"],
 "positions": [[3.6, -1.09, -0.43], [2.37, -0.43, -0.62], [1.28, -1.33, -0.57], [0.03, -0.54, -0.88], [0.06, -0.02, -2.3], [0.35, -0.63, -3.3], [-0.34, 1.31, -2.26], [-0.57, 1.8, -0.99], [-0.97, 2.91, -0.75], [-0.19, 0.7, 0.0], [-1.19, 0.53, 1.1], [-2.44, 1.06, 1.24], [-3.11, 0.6, 2.41], [-2.36, -0.27, 3.13], [-0.83, -0.54, 2.41], [3.76, -1.84, -1.2], [3.65, -1.57, 0.55], [4.38, -0.34, -0.49], [1.41, -2.12, -1.31], [1.21, -1.79, 0.43], [-0.83, -1.21, -0.8], [-0.44, 1.87, -3.08], [0.77, 1.01, 0.41], [-2.85, 1.78, 0.55], [-4.11, 0.91, 2.69], [-2.62, -0.77, 4.05]]}

Bonds of each atom but hydrogen, with their lengths:
C1: O2 1.41, H16 1.09, H17 1.09, H18 1.08
O2: C1 1.41, C3 1.41
C3: O2 1.41, C4 1.51, H19 1.09, H20 1.10
C4: C3 1.51, C5 1.51, C10 1.54, H21 1.09
C5: C4 1.51, O6 1.21, N7 1.39
O6: C5 1.21
N7: C5 1.39, C8 1.38, H22 1.00
C8: N7 1.38, O9 1.20, C10 1.53
O9: C8 1.20
C10: C4 1.54, C8 1.53, C11 1.50, H23 1.09
C11: C10 1.50, C12 1.36, S15 1.73
C12: C11 1.36, C13 1.42, H24 1.08
C13: C12 1.42, C14 1.36, H25 1.08
C14: C13 1.36, S15 1.71, H26 1.08
S15: C11 1.73, C14 1.71

Double bonds: C5=O6, C8=O9
Aromatic bonds: C11:C12, C11:S15, C12:C13, C13:C14, C14:S15

SMILES: COC[C@@H]1C(=O)NC(=O)[C@H]1c1cccs1


{"atoms": ["O", "C", "C", "C", "O", "F", "C", "C", "C", "C", "H", "H", "H", "H", "H", "H", "H", "H", "H"],
 "positions": [[0.39, -2.01, 0.1], [0.57, -0.85, 0.52], [0.31, -0.5, 1.89], [-0.15, -1.48, 2.7], [-0.38, -2.7, 2.36], [-0.43, -1.24, 3.97], [1.04, 0.22, -0.43], [-0.1, 1.15, -0.77], [-0.16, 1.75, -2.15], [-1.15, 0.68, -1.74], [0.47, 0.5, 2.27], [-0.12, -2.71, 1.37], [1.4, -0.27, -1.33], [1.86, 0.78, 0.02], [-0.45, 1.78, 0.04], [0.62, 1.47, -2.84], [-0.53, 2.76, -2.24], [-2.17, 0.98, -1.57], [-1.02, -0.31, -2.16]]}

Bonds of each atom but hydrogen, with their lengths:
O1: C2 1.25
C2: O1 1.25, C3 1.44, C7 1.51
C3: C2 1.44, C4 1.35, H11 1.08
C4: C3 1.35, O5 1.29, F6 1.32
O5: C4 1.29, H12 1.02
F6: C4 1.32
C7: C2 1.51, C8 1.51, H13 1.09, H14 1.09
C8: C7 1.51, C9 1.51, C10 1.50, H15 1.08
C9: C8 1.51, C10 1.51, H16 1.08, H17 1.08
C10: C8 1.50, C9 1.51, H18 1.08, H19 1.08

Double bonds: O1=C2, C3=C4

SMILES: O=C(/C=C(\O)F)CC1CC1